## Conformers (calculated, isolated molecules, atoms numbered as in the SMILES, hydrogens last, from a machine-learned potential, ±0.1 kcal/mol)

### CN(C)c1cccc(N(O)CN)c1

{"conformer": "1", "shape": "C1-N2-C4-C5 -161°; C7-C8-N9-O10 179°; C8-N9-O10-H23 -117°; C8-N9-C11-N12 -60°; N9-C11-N12-H26 62°", "energy_above_the_lowest_kcal_per_mol": 0.00}
{"conformer": "2", "shape": "C1-N2-C4-C5 18°; C7-C8-N9-O10 -3°; C8-N9-O10-H23 -114°; C8-N9-C11-N12 -61°; N9-C11-N12-H26 -58°", "energy_above_the_lowest_kcal_per_mol": 0.26}
{"conformer": "3", "shape": "C1-N2-C4-C5 -165°; C7-C8-N9-O10 -1°; C8-N9-O10-H23 -115°; C8-N9-C11-N12 -60°; N9-C11-N12-H26 61°", "energy_above_the_lowest_kcal_per_mol": 0.31}
{"conformer": "4", "shape": "C1-N2-C4-C5 -162°; C7-C8-N9-O10 174°; C8-N9-O10-H23 -110°; C8-N9-C11-N12 170°; N9-C11-N12-H26 62°", "energy_above_the_lowest_kcal_per_mol": 0.73}
{"conformer": "5", "shape": "C1-N2-C4-C5 -19°; C7-C8-N9-O10 -9°; C8-N9-O10-H23 -109°; C8-N9-C11-N12 172°; N9-C11-N12-H26 -56°", "energy_above_the_lowest_kcal_per_mol": 1.00}

### CN(C)c1cccc(N[C@]2(CSC3CCSCC3)CCOC2)c1

{"conformer": "1", "shape": "C1-N2-C4-C5 163°; C7-C8-N9-C10 -69°; C8-N9-C10-C11 -49°; N9-C10-C11-S12 -60°; C10-C11-S12-C13 -103°; S12 on C13 equatorial", "energy_above_the_lowest_kcal_per_mol": 0.00}
{"conformer": "2", "shape": "C1-N2-C4-C5 163°; C7-C8-N9-C10 -71°; C8-N9-C10-C11 81°; N9-C10-C11-S12 168°; C10-C11-S12-C13 148°; S12 on C13 equatorial", "energy_above_the_lowest_kcal_per_mol": 2.39}
{"conformer": "3", "shape": "C1-N2-C4-C5 -20°; C7-C8-N9-C10 -17°; C8-N9-C10-C11 -166°; N9-C10-C11-S12 44°; C10-C11-S12-C13 66°; S12 on C13 equatorial", "energy_above_the_lowest_kcal_per_mol": 2.60}
{"conformer": "4", "shape": "C1-N2-C4-C5 20°; C7-C8-N9-C10 24°; C8-N9-C10-C11 173°; N9-C10-C11-S12 -60°; C10-C11-S12-C13 164°", "energy_above_the_lowest_kcal_per_mol": 5.84}

### CN(C)c1cccc(NS(=O)(=O)[C@]23OCC[C@H]2CCC[C@H]3S)c1

{"conformer": "1", "shape": "C1-N2-C4-C5 -162°; C7-C8-N9-S10 60°; C8-N9-S10-O11 -45°; N9-S10-C13-O14 -31°; C20-C21-S22-H46 -99°; S10 on C13 equatorial; O14 on C13 axial; C16 on C17 equatorial; S22 on C21 equatorial", "energy_above_the_lowest_kcal_per_mol": 0.00}
{"conformer": "2", "shape": "C1-N2-C4-C5 163°; C7-C8-N9-S10 47°; C8-N9-S10-O11 -48°; N9-S10-C13-O14 -45°; C20-C21-S22-H46 73°", "energy_above_the_lowest_kcal_per_mol": 0.57}
{"conformer": "3", "shape": "C1-N2-C4-C5 -18°; C7-C8-N9-S10 -131°; C8-N9-S10-O11 -45°; N9-S10-C13-O14 44°; C20-C21-S22-H46 -173°; S10 on C13 axial; O14 on C13 equatorial; C16 on C17 axial; S22 on C21 axial", "energy_above_the_lowest_kcal_per_mol": 0.59}
{"conformer": "4", "shape": "C1-N2-C4-C5 162°; C7-C8-N9-S10 -119°; C8-N9-S10-O11 -167°; N9-S10-C13-O14 -36°; C20-C21-S22-H46 -150°", "energy_above_the_lowest_kcal_per_mol": 1.42}
{"conformer": "5", "shape": "C1-N2-C4-C5 163°; C7-C8-N9-S10 25°; C8-N9-S10-O11 152°; N9-S10-C13-O14 54°; C20-C21-S22-H46 -176°", "energy_above_the_lowest_kcal_per_mol": 3.17}